# Reaction enthalpies from bond strengths, calculated (isolated molecules, 298.15 K, bond dissociation enthalpies in kJ/mol, ±2 kJ/mol)

CC(=O)CC(=O)C(C)=O + O -> CC(=O)O + CC(=O)C(C)=O: ΔH -40.1 kJ/mol
  broken: C-C in CC(=O)CC(=O)C(C)=O 319.0, O-H in O 496.4
  formed: C-O in CC(=O)O 457.5, C-H in CC(=O)C(C)=O 398.0

CCC(S)C(=O)NCc1ccccc1 + C -> Cc1ccccc1 + CCC(S)C(=O)NC: ΔH 18.0 kJ/mol
  broken: C-C in CCC(S)C(=O)NCc1ccccc1 403.5, C-H in C 438.0
  formed: C-C in Cc1ccccc1 431.1, C-H in CCC(S)C(=O)NC 392.4

C#CC1CCCCC1C(=O)O + BrBr -> O=C(O)Br + C#CC1CCCCC1Br: ΔH -10.5 kJ/mol
  broken: C-C in C#CC1CCCCC1C(=O)O 385.6, Br-Br in BrBr 192.5
  formed: C-Br in O=C(O)Br 287.7, C-Br in C#CC1CCCCC1Br 300.9

Cc1cccc(CCF)c1 + O -> OCc1cccc(CCF)c1 + [H][H]: ΔH 96.1 kJ/mol
  broken: C-H in Cc1cccc(CCF)c1 375.0, O-H in O 496.4
  formed: C-O in OCc1cccc(CCF)c1 339.9, H-H in [H][H] 435.4